Isomers, computed (gas phase, 298.15 K)

C14H14O (±1 kJ/mol)

| isomer | enthalpy above the lowest of these (kJ/mol) |
| --- | --- |
| O=C[C@H]1C=C[C@H](Cc2ccccc2)C=C1 | 6.3 |
| O=C[C@H]1C=C[C@@H](Cc2ccccc2)C=C1 | 0.0 |

C9H15NO (±2 kJ/mol)

| isomer | enthalpy above the lowest of these (kJ/mol) |
| --- | --- |
| C=CC[C@@H](/C=C/CN)OC=C | 156.4 |
| C=CO[C@@H](/C=C/CN)C(=C)C | 145.3 |
| CC(C)(C)[C@@H](O)/C=C/CC#N | 0.0 |

C6H7F (±0.7 kJ/mol)

| isomer | enthalpy above the lowest of these (kJ/mol) |
| --- | --- |
| C=C/C=C\C=C\F | 7.5 |
| C=C/C=C\C=C/F | 6.0 |
| C=C/C=C/C=C/F | 2.0 |
| C=C/C=C/C=C\F | 0.0 |

C14H21FN2OS (±1.2 kJ/mol)

| isomer | enthalpy above the lowest of these (kJ/mol) |
| --- | --- |
| C[C@@H]1C[C@@H](F)C[C@]2(C)CC[C@@H](Sc3ncno3)C[C@H]12 | 18.8 |
| C[C@@H]1C[C@@H](F)C[C@@]2(C)CC[C@H](Sc3ncno3)C[C@@H]12 | 17.7 |
| C[C@@H]1C[C@@H](F)C[C@@]2(C)CC[C@H](Sc3ncno3)C[C@H]12 | 10.8 |
| C[C@@H]1C[C@@H](F)C[C@]2(C)CC[C@@H](Sc3ncno3)C[C@@H]12 | 0.0 |

C5H9NO3Si (±0.8 kJ/mol)

| isomer | enthalpy above the lowest of these (kJ/mol) |
| --- | --- |
| COC(=O)CC(=O)/N=C/[SiH3] | 2.9 |
| COC(=O)CC(=O)/N=C\[SiH3] | 0.0 |

C9H16N2O3S (±1 kJ/mol)

| isomer | enthalpy above the lowest of these (kJ/mol) |
| --- | --- |
| CN(C)[C@@]1(C(=O)O)O[C@@H](S)[C@@H]2CCN[C@H]21 | 60.4 |
| CN(C)[C@@]1(C(=O)O)O[C@@H](S)[C@H]2CCN[C@H]21 | 13.0 |
| CN(C)[C@@]1(C(=O)O)O[C@H](S)[C@@H]2CCN[C@@H]21 | 1.5 |
| CN(C)[C@@]1(C(=O)O)O[C@@H](S)[C@@H]2CCN[C@@H]21 | 0.0 |

C8H14O2 (±0.8 kJ/mol)

| isomer | enthalpy above the lowest of these (kJ/mol) |
| --- | --- |
| CCC/C=C\COC(C)=O | 4.3 |
| CCC/C=C/COC(C)=O | 0.0 |

C15H15NO2 (±1.2 kJ/mol)

| isomer | enthalpy above the lowest of these (kJ/mol) |
| --- | --- |
| COc1ccc([C@@H]2C[N@]2Oc2ccccc2)cc1 | 7.5 |
| COc1ccc([C@@H]2C[N@@]2Oc2ccccc2)cc1 | 0.0 |